Bond strengths, computed (gas phase, 298.15 K, some bonds left out, ±0.4 kcal/mol):

**methylthiocyclobutane (CSC1CCC1)**

bond: radicals formed, bond dissociation enthalpy (kcal/mol)
- C-S: methyl radical ([CH3]) + [S]C1CCC1, 73.0
- C-S: C[S] + [CH]1CCC1, 74.4
- C-H: [CH2]SC1CCC1 + hydrogen atom ([H]), 93.4
- C-H: CS[C]1CCC1 + hydrogen atom ([H]), 93.1
- C-H: CSC1[CH]CC1 + hydrogen atom ([H]), 99.5
- C-H: CSC1C[CH]C1 + hydrogen atom ([H]), 100.2

**CO[SiH2][SiH3]**

- O-Si: methoxy radical (C[O]) + [SiH2][SiH3], 107.8
- Si-Si: CO[SiH2] + [SiH3], 76.8
- C-H: [CH2]O[SiH2][SiH3] + hydrogen atom ([H]), 96.9
- Si-H: CO[SiH][SiH3] + hydrogen atom ([H]), 89.5
- Si-H: CO[SiH2][SiH2] + hydrogen atom ([H]), 88.4

**c1cc2nnoc2cn1**

- C-H: [c]1cc2nnoc2cn1 + hydrogen atom ([H]), 109.3
- C-H: [c]1cncc2onnc12 + hydrogen atom ([H]), 115.7
- C-H: [c]1nccc2nnoc12 + hydrogen atom ([H]), 108.4